# Conformers of CP(C)c1cc(OC#C[C@H]2CCCC[C@H]2CN)nn1C(=O)O (calculated, isolated molecules, atoms numbered as in the SMILES, hydrogens last, ±0.1 kcal/mol)

| conformer | shape | energy above the lowest (kcal/mol) |
| --- | --- | --- |
| 1 | C1-P2-C4-C5 -11°; C5-C6-O7-C8 -179°; C14-C15-C16-N17 -173°; C15-C16-N17-H42 -169°; N18-N19-C20-O21 179°; C9 on C10 axial; C16 on C15 equatorial; hydrogen bond O22-H···N18 1.94 Å | 0.00 |
| 2 | C1-P2-C4-C5 -11°; C5-C6-O7-C8 -4°; C14-C15-C16-N17 50°; C15-C16-N17-H42 54°; N18-N19-C20-O21 179°; C9 on C10 axial; C16 on C15 equatorial; hydrogen bond O22-H···N18 1.95 Å | 1.73 |
| 3 | C1-P2-C4-C5 -8°; C5-C6-O7-C8 178°; C14-C15-C16-N17 -66°; C15-C16-N17-H42 -71°; N18-N19-C20-O21 176°; C9 on C10 axial; C16 on C15 equatorial | 4.55 |
| 4 | C1-P2-C4-C5 110°; C5-C6-O7-C8 -178°; C14-C15-C16-N17 -60°; C15-C16-N17-H42 82°; N18-N19-C20-O21 -177°; C9 on C10 equatorial; C16 on C15 axial | 4.84 |
| 5 | C1-P2-C4-C5 -8°; C5-C6-O7-C8 0°; C14-C15-C16-N17 50°; C15-C16-N17-H42 53°; N18-N19-C20-O21 175°; C9 on C10 axial; C16 on C15 equatorial | 5.51 |